## Reaction energies, computed (gas phase, 298.15 K, ±0.03 eV)

| reaction | type | ΔH (eV) |
| --- | --- | --- |
| NC(=O)CN=CCCO + methane, C → CCN=CCCO + formamide, NC=O | exchange of groups with methane | 0.373 |
| NC(=O)CN=CCCO + chlorine, ClCl → NC(=O)CN=CCC(O)Cl + hydrogen chloride, Cl | chlorination of a saturated carbon | -1.360 |
| NC(=O)CN=CCCO → C=CC=NCC(N)=O + water, O | loss of water | 0.336 |
| NC(=O)CN=CCCO + hydrogen, [H][H] → NC(=O)CNCCCO | hydrogenation of the C=N bond | -0.864 |